**Effects of one substituent (calculated, isolated molecules, 298.15 K, from a machine-learned potential, ±2 kJ/mol)**

Bond dissociation enthalpy

| substituent | molecule | product | bond dissociation enthalpy (kJ/mol) |
| --- | --- | --- | --- |
| dimethylamino | CC(C)c1cccc(C(=O)OCN(C)C)c1 | CC(C)c1[c]c(C(=O)OCN(C)C)ccc1 + [H] | 472 |
| acetyl | CC(=O)COC(=O)c1cccc(C(C)C)c1 | CC(=O)COC(=O)c1[c]c(C(C)C)ccc1 + [H] | 473 |
| vinyl | C=CCOC(=O)c1cccc(C(C)C)c1 | C=CCOC(=O)c1[c]c(C(C)C)ccc1 + [H] | 473 |
| methoxy | COCOC(=O)c1cccc(C(C)C)c1 | COCOC(=O)c1[c]c(C(C)C)ccc1 + [H] | 473 |
| fluoro | CC(C)c1cccc(C(=O)OCF)c1 | CC(C)c1[c]c(C(=O)OCF)ccc1 + [H] | 473 |
| nitro | CC(C)c1cccc(C(=O)OC[N+](=O)[O-])c1 | CC(C)c1[c]c(C(=O)OC[N+](=O)[O-])ccc1 + [H] | 473 |
| carbamoyl | CC(C)c1cccc(C(=O)OCC(N)=O)c1 | CC(C)c1[c]c(C(=O)OCC(N)=O)ccc1 + [H] | 475 |
| acetoxy | CC(=O)OCOC(=O)c1cccc(C(C)C)c1 | CC(=O)OCOC(=O)c1[c]c(C(C)C)ccc1 + [H] | 480 |

| substituent | molecule | product | bond dissociation enthalpy (kJ/mol) |
| --- | --- | --- | --- |
| trifluoromethyl | CC(C)c1cccc(NCC(F)(F)F)c1 | CC(C)c1cccc([N]CC(F)(F)F)c1 + [H] | 365 |
| methyl | CCNc1cccc(C(C)C)c1 | CC[N]c1cccc(C(C)C)c1 + [H] | 369 |
| cyclopropyl | CC(C)c1cccc(NCC2CC2)c1 | CC(C)c1cccc([N]CC2CC2)c1 + [H] | 370 |
| phenyl | CC(C)c1cccc(NCc2ccccc2)c1 | CC(C)c1cccc([N]Cc2ccccc2)c1 + [H] | 374 |
| formyl | CC(C)c1cccc(NCC=O)c1 | CC(C)c1cccc([N]CC=O)c1 + [H] | 378 |
| carboxy | CC(C)c1cccc(NCC(=O)O)c1 | CC(C)c1cccc([N]CC(=O)O)c1 + [H] | 382 |
| bromo | CC(C)c1cccc(NCBr)c1 | CC(C)c1cccc([N]CBr)c1 + [H] | 384 |
| methoxycarbonyl | COC(=O)CNc1cccc(C(C)C)c1 | COC(=O)C[N]c1cccc(C(C)C)c1 + [H] | 384 |

Proton affinity

| substituent | molecule | product | proton affinity (kJ/mol) |
| --- | --- | --- | --- |
| chloro | C=C(C)NC(Cl)C(=O)O | C=C(C)NC(Cl)C(O)=[OH+] | 795 |
| H | C=C(C)NCC(=O)O | C=C(C)NCC(O)=[OH+] | 834 |
| acetyl | C=C(C)NC(C(C)=O)C(=O)O | C=C(C)NC(C(C)=O)C(O)=[OH+] | 847 |
| allyl | C=CCC(NC(=C)C)C(=O)O | C=CCC(NC(=C)C)C(O)=[OH+] | 856 |
| tert-butyl | C=C(C)NC(C(=O)O)C(C)(C)C | C=C(C)NC(C(O)=[OH+])C(C)(C)C | 861 |
| 2-oxopropyl | C=C(C)NC(CC(C)=O)C(=O)O | C=C(C)NC(CC(C)=O)C(O)=[OH+] | 872 |